**Computed conformers (isolated molecules, atoms numbered as in the SMILES, hydrogens last, ±0.1 kcal/mol)**

**CN(CO[C@H](O)[C@@H]1N[C@H](/C=N/O)[C@H]2CCCO[C@@H]21)c1ccccc1**

| conformer | shape | relative energy (kcal/mol) |
| --- | --- | --- |
| 1 | C1-N2-C3-O4 -134°; N2-C3-O4-C5 70°; C3-O4-C5-O6 -80°; O4-C5-O6-H31 42°; O4-C5-C7-N8 61°; C9 on C13 equatorial; C7 on C18 equatorial | 0.00 |
| 2 | C1-N2-C3-O4 102°; N2-C3-O4-C5 -56°; C3-O4-C5-O6 -68°; O4-C5-O6-H31 -170°; O4-C5-C7-N8 -56°; hydrogen bond O6-H···O17 1.93 Å | 0.50 |
| 3 | C1-N2-C3-O4 -78°; N2-C3-O4-C5 -168°; C3-O4-C5-O6 60°; O4-C5-O6-H31 -180°; O4-C5-C7-N8 -49°; C9 on C13 equatorial; C7 on C18 equatorial; hydrogen bond O6-H···O17 1.99 Å | 1.45 |
| 4 | C1-N2-C3-O4 98°; N2-C3-O4-C5 -66°; C3-O4-C5-O6 -137°; O4-C5-O6-H31 -61°; O4-C5-C7-N8 -161°; C9 on C13 equatorial; C7 on C18 equatorial; hydrogen bond O6-H···O17 2.00 Å | 2.43 |
| 5 | C1-N2-C3-O4 56°; N2-C3-O4-C5 66°; C3-O4-C5-O6 -102°; O4-C5-O6-H31 -71°; O4-C5-C7-N8 69°; hydrogen bond O6-H···N8 2.24 Å | 2.92 |

**C[Si](C)(C)[C@H](C=O)C[SiH3]**

| conformer | shape | relative energy (kcal/mol) |
| --- | --- | --- |
| 1 | C1-Si2-C5-C6 -170°; Si2-C5-C6-O7 -100°; Si2-C5-C8-Si9 -163° | 0.00 |
| 2 | C1-Si2-C5-C6 -174°; Si2-C5-C6-O7 -105°; Si2-C5-C8-Si9 -121° | 0.99 |
| 3 | C1-Si2-C5-C6 52°; Si2-C5-C6-O7 -121°; Si2-C5-C8-Si9 56° | 1.91 |

**CC(=O)c1nc2ccc(S(C)(=O)=O)cc2[nH]1**

| conformer | shape | relative energy (kcal/mol) |
| --- | --- | --- |
| 1 | C1-C2-C4-N5 -1°; C8-C9-S10-C11 -83° | 0.00 |
| 2 | C1-C2-C4-N5 -178°; C8-C9-S10-C11 -78° | 8.12 |

**C/C(=C\[S@](C)=O)[Si](C)(C)C**

| conformer | shape | relative energy (kcal/mol) |
| --- | --- | --- |
| 1 | C2-C3-S4-C5 -100°; C1-C2-Si7-C8 -62° | 0.00 |
| 2 | C2-C3-S4-C5 -114°; C1-C2-Si7-C8 -64° | 0.01 |
| 3 | C2-C3-S4-C5 126°; C1-C2-Si7-C8 -59° | 1.07 |
| 4 | C2-C3-S4-C5 164°; C1-C2-Si7-C8 179° | 1.40 |

**NCCS(=O)(=O)NCc1ccccc1**

| conformer | shape | relative energy (kcal/mol) |
| --- | --- | --- |
| 1 | H15-N1-C2-C3 165°; N1-C2-C3-S4 -66°; C2-C3-S4-O5 -43°; C3-S4-N7-C8 72°; S4-N7-C8-C9 168°; hydrogen bond N7-H···N1 2.28 Å | 0.00 |
| 2 | H15-N1-C2-C3 -177°; N1-C2-C3-S4 -79°; C2-C3-S4-O5 58°; C3-S4-N7-C8 -98°; S4-N7-C8-C9 -103°; hydrogen bond N1-H···O5 2.26 Å | 0.90 |
| 3 | H15-N1-C2-C3 171°; N1-C2-C3-S4 176°; C2-C3-S4-O5 -50°; C3-S4-N7-C8 94°; S4-N7-C8-C9 -73° | 1.01 |
| 4 | H15-N1-C2-C3 -75°; N1-C2-C3-S4 -66°; C2-C3-S4-O5 -42°; C3-S4-N7-C8 173°; S4-N7-C8-C9 -174°; hydrogen bond N7-H···N1 2.16 Å | 1.07 |
| 5 | H15-N1-C2-C3 176°; N1-C2-C3-S4 80°; C2-C3-S4-O5 76°; C3-S4-N7-C8 92°; S4-N7-C8-C9 -176°; hydrogen bond N1-H···O6 2.26 Å | 1.32 |